Reaction thermochemistry (computed, isolated molecules, 298.15 K, machine-learned potential, ±0.6 kcal/mol)

| reaction | type | ΔH (kcal/mol) |
| --- | --- | --- |
| CCc1cnccc1C + ClCl → CCc1cnc(Cl)cc1C + Cl | chlorination of the aromatic ring | -31.1 |
| CCc1cnccc1C + ClCl → Cc1ccncc1C(C)Cl + Cl | chlorination of a saturated carbon | -28.7 |
| CCc1cnccc1C + ClCl → CCc1c(C)ccnc1Cl + Cl | chlorination of the aromatic ring | -31.3 |
| CCc1cnccc1C + C → CC + Cc1ccncc1C | exchange of groups with methane | 1.9 |
| CCc1cnccc1C + ClCl → CCc1cnccc1CCl + Cl | chlorination of a saturated carbon | -26.3 |
| CCc1cnccc1C + O[N+](=O)[O-] → CCc1c(C)ccnc1[N+](=O)[O-] + O | nitration of the aromatic ring with nitric acid | -28.1 |
| CCc1cnccc1C + O[N+](=O)[O-] → CCc1cnc([N+](=O)[O-])cc1C + O | nitration of the aromatic ring with nitric acid | -29.8 |
| COc1ccncc1C + ClCl → COc1ccnc(Cl)c1C + Cl | chlorination of the aromatic ring | -30.4 |
| COc1ccncc1C + O[N+](=O)[O-] → COc1ccnc([N+](=O)[O-])c1C + O | nitration of the aromatic ring with nitric acid | -27.2 |
| COc1ccncc1C + ClCl → COc1cc(Cl)ncc1C + Cl | chlorination of the aromatic ring | -31.2 |
| COc1ccncc1C + ClCl → Cc1cnccc1OCCl + Cl | chlorination of a saturated carbon | -29.4 |
| COc1ccncc1C + ClCl → COc1ccncc1CCl + Cl | chlorination of a saturated carbon | -26.5 |
| COc1ccncc1C + O[N+](=O)[O-] → COc1cc([N+](=O)[O-])ncc1C + O | nitration of the aromatic ring with nitric acid | -30.0 |
| COc1ccncc1F + ClCl → COc1cc(Cl)ncc1F + Cl | chlorination of the aromatic ring | -30.2 |
| COc1ccncc1F + O[N+](=O)[O-] → COc1ccnc([N+](=O)[O-])c1F + O | nitration of the aromatic ring with nitric acid | -23.0 |
| COc1ccncc1F + ClCl → COc1c(F)cncc1Cl + Cl | chlorination of the aromatic ring | -24.6 |
| COc1ccncc1F + O[N+](=O)[O-] → COc1c(F)cncc1[N+](=O)[O-] + O | nitration of the aromatic ring with nitric acid | -20.1 |
| COc1ccncc1F + ClCl → Fc1cnccc1OCCl + Cl | chlorination of a saturated carbon | -29.0 |
| COc1ccncc1N + O[N+](=O)[O-] → COc1c(N)cncc1[N+](=O)[O-] + O | nitration of the aromatic ring with nitric acid | -22.3 |
| COc1ccncc1N + ClCl → COc1ccnc(Cl)c1N + Cl | chlorination of the aromatic ring | -32.5 |
| COc1ccncc1N + O[N+](=O)[O-] → COc1ccnc([N+](=O)[O-])c1N + O | nitration of the aromatic ring with nitric acid | -31.5 |
| COc1ccncc1N + ClCl → Nc1cnccc1OCCl + Cl | chlorination of a saturated carbon | -29.2 |
| COc1ccncc1N + ClCl → COc1c(N)cncc1Cl + Cl | chlorination of the aromatic ring | -25.2 |
| COc1cnccc1C + ClCl → COc1c(C)ccnc1Cl + Cl | chlorination of the aromatic ring | -27.7 |
| COc1cnccc1C + ClCl → COc1cnccc1CCl + Cl | chlorination of a saturated carbon | -25.8 |
| COc1cnccc1C + O[N+](=O)[O-] → COc1cncc([N+](=O)[O-])c1C + O | nitration of the aromatic ring with nitric acid | -26.0 |
| COc1cnccc1C + O[N+](=O)[O-] → COc1cnc([N+](=O)[O-])cc1C + O | nitration of the aromatic ring with nitric acid | -30.1 |
| COc1cnccc1C + ClCl → Cc1ccncc1OCCl + Cl | chlorination of a saturated carbon | -29.6 |
| COc1cnccc1C + ClCl → COc1cncc(Cl)c1C + Cl | chlorination of the aromatic ring | -28.5 |
| COc1cnccc1F + ClCl → COc1cnc(Cl)cc1F + Cl | chlorination of the aromatic ring | -29.8 |
| COc1cnccc1F + ClCl → Fc1ccncc1OCCl + Cl | chlorination of a saturated carbon | -29.2 |
| COc1cnccc1F + O[N+](=O)[O-] → COc1c(F)ccnc1[N+](=O)[O-] + O | nitration of the aromatic ring with nitric acid | -22.1 |
| COc1cnccc1F + ClCl → COc1cncc(Cl)c1F + Cl | chlorination of the aromatic ring | -26.0 |
| COc1cnccc1F + O[N+](=O)[O-] → COc1cncc([N+](=O)[O-])c1F + O | nitration of the aromatic ring with nitric acid | -21.3 |
| COc1cnccc1N + O[N+](=O)[O-] → COc1c(N)ccnc1[N+](=O)[O-] + O | nitration of the aromatic ring with nitric acid | -25.4 |
| COc1cnccc1N + O[N+](=O)[O-] → COc1cnc([N+](=O)[O-])cc1N + O | nitration of the aromatic ring with nitric acid | -30.6 |
| COc1cnccc1N + ClCl → COc1c(N)ccnc1Cl + Cl | chlorination of the aromatic ring | -29.1 |
| COc1cnccc1N + ClCl → COc1cncc(Cl)c1N + Cl | chlorination of the aromatic ring | -30.0 |
| COc1cnccc1N + ClCl → Nc1ccncc1OCCl + Cl | chlorination of a saturated carbon | -29.4 |
| COc1cnccc1O + ClCl → COc1cncc(Cl)c1O + Cl | chlorination of the aromatic ring | -26.9 |
| COc1cnccc1O + O[N+](=O)[O-] → COc1cnc([N+](=O)[O-])cc1O + O | nitration of the aromatic ring with nitric acid | -29.3 |
| COc1cnccc1O + O[N+](=O)[O-] → COc1c(O)ccnc1[N+](=O)[O-] + O | nitration of the aromatic ring with nitric acid | -23.9 |
| COc1cnccc1O + ClCl → Oc1ccncc1OCCl + Cl | chlorination of a saturated carbon | -29.0 |
| COc1cnccc1O + ClCl → COc1c(O)ccnc1Cl + Cl | chlorination of the aromatic ring | -28.4 |
| CSc1ccncc1F + ClCl → CSc1cc(Cl)ncc1F + Cl | chlorination of the aromatic ring | -29.6 |
| CSc1ccncc1F + O[N+](=O)[O-] → CSc1cc([N+](=O)[O-])ncc1F + O | nitration of the aromatic ring with nitric acid | -27.6 |
| CSc1ccncc1F + ClCl → CSc1c(F)cncc1Cl + Cl | chlorination of the aromatic ring | -27.0 |
| CSc1ccncc1F + ClCl → Fc1cnccc1SCCl + Cl | chlorination of a saturated carbon | -26.3 |
| CSc1ccncc1F + O[N+](=O)[O-] → CSc1ccnc([N+](=O)[O-])c1F + O | nitration of the aromatic ring with nitric acid | -23.0 |
| CSc1ccncc1F + OO → CS(=O)c1ccncc1F + O | oxidation of the sulfur atom with hydrogen peroxide | -50.1 |
| CSc1cnccc1C + ClCl → CSc1cnc(Cl)cc1C + Cl | chlorination of the aromatic ring | -30.8 |
| CSc1cnccc1C + ClCl → CSc1cncc(Cl)c1C + Cl | chlorination of the aromatic ring | -29.2 |
| CSc1cnccc1C + ClCl → CSc1cnccc1CCl + Cl | chlorination of a saturated carbon | -26.9 |
| CSc1cnccc1C + ClCl → Cc1ccncc1SCCl + Cl | chlorination of a saturated carbon | -27.8 |
| CSc1cnccc1C + OO → Cc1ccncc1S(C)=O + O | oxidation of the sulfur atom with hydrogen peroxide | -49.9 |
| CSc1cnccc1C + O[N+](=O)[O-] → CSc1cncc([N+](=O)[O-])c1C + O | nitration of the aromatic ring with nitric acid | -25.6 |
| CSc1cnccc1C + O[N+](=O)[O-] → CSc1cnc([N+](=O)[O-])cc1C + O | nitration of the aromatic ring with nitric acid | -31.3 |
| CSc1cnccc1F + O[N+](=O)[O-] → CSc1cnc([N+](=O)[O-])cc1F + O | nitration of the aromatic ring with nitric acid | -28.3 |
| CSc1cnccc1F + O[N+](=O)[O-] → CSc1cncc([N+](=O)[O-])c1F + O | nitration of the aromatic ring with nitric acid | -21.1 |
| CSc1cnccc1F + ClCl → Fc1ccncc1SCCl + Cl | chlorination of a saturated carbon | -26.6 |
| CSc1cnccc1F + ClCl → CSc1c(F)ccnc1Cl + Cl | chlorination of the aromatic ring | -28.3 |
| CSc1cnccc1F + ClCl → CSc1cnc(Cl)cc1F + Cl | chlorination of the aromatic ring | -29.9 |
| CSc1cnccc1F + OO → CS(=O)c1cnccc1F + O | oxidation of the sulfur atom with hydrogen peroxide | -49.5 |
| Cc1ccncc1C=O + O → Cc1ccncc1C(O)O | hydration of the carbonyl group | -3.5 |
| Cc1ccncc1C=O + ClCl → Cc1c(Cl)cncc1C=O + Cl | chlorination of the aromatic ring | -27.4 |
| Cc1ccncc1C=O + ClCl → Cc1cc(Cl)ncc1C=O + Cl | chlorination of the aromatic ring | -30.7 |
| Cc1ccncc1C=O + O[N+](=O)[O-] → Cc1c(C=O)cncc1[N+](=O)[O-] + O | nitration of the aromatic ring with nitric acid | -23.5 |
| Cc1ccncc1C=O + O[N+](=O)[O-] → Cc1ccnc([N+](=O)[O-])c1C=O + O | nitration of the aromatic ring with nitric acid | -23.5 |
| Cc1ccncc1C=O + OO → Cc1ccncc1C(=O)O + O | oxidation of the C(=O)-H group with hydrogen peroxide | -86.5 |
| Cc1ccncc1C=O + CN → CN=Cc1cnccc1C + O | imine formation with methylamine | -5.2 |
| Cc1ccncc1C=O + C#N → Cc1ccncc1C(O)C#N | addition of hydrogen cyanide to the carbonyl group | -9.1 |